**Computed conformers (gas phase, atoms numbered as in the SMILES, hydrogens last, ±0.4 kJ/mol)**

**CO[C@H]1C[C@H](C(C)=O)C[C@@H](N(C)C)C1**

conformer: shape | ΔE (kJ/mol)
- 1: C1-O2-C3-C4 78°; C4-C5-C6-C7 48°; C9-C10-N11-C12 56°; O2 on C3 equatorial; C6 on C5 axial; N11 on C10 equatorial | 0.00
- 2: C1-O2-C3-C4 168°; C4-C5-C6-C7 48°; C9-C10-N11-C12 -63°; O2 on C3 equatorial; C6 on C5 axial; N11 on C10 equatorial | 0.56
- 3: C1-O2-C3-C4 160°; C4-C5-C6-C7 162°; C9-C10-N11-C12 73°; O2 on C3 equatorial; C6 on C5 axial; N11 on C10 equatorial | 0.84
- 4: C1-O2-C3-C4 163°; C4-C5-C6-C7 159°; C9-C10-N11-C12 -72°; O2 on C3 equatorial; C6 on C5 axial; N11 on C10 equatorial | 1.57
- 5: C1-O2-C3-C4 -72°; C4-C5-C6-C7 47°; C9-C10-N11-C12 -72°; O2 on C3 equatorial; C6 on C5 axial; N11 on C10 equatorial | 7.99

**CC/N=C\CC(N)=O**

- 1: C1-C2-N3-C4 -138°; N3-C4-C5-C6 79°; C4-C5-C6-N7 2°; C5-C6-N7-H17 -7° | 0.00
- 2: C1-C2-N3-C4 172°; N3-C4-C5-C6 -85°; C4-C5-C6-N7 0°; C5-C6-N7-H17 8° | 0.67
- 3: C1-C2-N3-C4 -174°; N3-C4-C5-C6 92°; C4-C5-C6-N7 -14°; C5-C6-N7-H17 179° | 0.78
- 4: C1-C2-N3-C4 -100°; N3-C4-C5-C6 164°; C4-C5-C6-N7 -143°; C5-C6-N7-H17 -1° | 2.59
- 5: C1-C2-N3-C4 -98°; N3-C4-C5-C6 159°; C4-C5-C6-N7 -133°; C5-C6-N7-H17 179° | 2.66

**OCC[C@@H]1CC[C@H](C(F)F)CC1**

- 1: H13-O1-C2-C3 -178°; O1-C2-C3-C4 -58°; C2-C3-C4-C5 -60°; C6-C7-C8-F9 60°; C3 on C4 equatorial; C8 on C7 axial | 0.00
- 2: H13-O1-C2-C3 -63°; O1-C2-C3-C4 -56°; C2-C3-C4-C5 -61°; C6-C7-C8-F9 60°; C3 on C4 equatorial; C8 on C7 axial | 1.21
- 3: H13-O1-C2-C3 -178°; O1-C2-C3-C4 -59°; C2-C3-C4-C5 -60°; C6-C7-C8-F9 -60°; C3 on C4 equatorial; C8 on C7 axial | 3.97
- 4: H13-O1-C2-C3 173°; O1-C2-C3-C4 60°; C2-C3-C4-C5 45°; C6-C7-C8-F9 58°; C3 on C4 equatorial; C8 on C7 axial | 5.25
- 5: H13-O1-C2-C3 64°; O1-C2-C3-C4 75°; C2-C3-C4-C5 -64°; C6-C7-C8-F9 60°; C3 on C4 equatorial; C8 on C7 axial | 5.57

**OCC[C@@H]1CC[C@@H](C(F)F)CC1**

- 1: H13-O1-C2-C3 179°; O1-C2-C3-C4 58°; C2-C3-C4-C5 -176°; C6-C7-C8-F9 65°; C3 on C4 equatorial; C8 on C7 equatorial | 0.00
- 2: H13-O1-C2-C3 179°; O1-C2-C3-C4 174°; C2-C3-C4-C5 -174°; C6-C7-C8-F9 -177°; C3 on C4 equatorial; C8 on C7 equatorial | 1.60
- 3: H13-O1-C2-C3 -68°; O1-C2-C3-C4 61°; C2-C3-C4-C5 -176°; C6-C7-C8-F9 -59°; C3 on C4 equatorial; C8 on C7 equatorial | 2.25
- 4: H13-O1-C2-C3 -61°; O1-C2-C3-C4 -173°; C2-C3-C4-C5 -63°; C6-C7-C8-F9 -177°; C3 on C4 equatorial; C8 on C7 equatorial | 2.27
- 5: H13-O1-C2-C3 -177°; O1-C2-C3-C4 -78°; C2-C3-C4-C5 -173°; C6-C7-C8-F9 -60°; C3 on C4 equatorial; C8 on C7 equatorial | 3.58

**CO[C@](O)(CCF)c1ccc(C)cc1**

- 1: C1-O2-C3-O4 -57°; O2-C3-O4-H18 -74°; O2-C3-C5-C6 53°; C3-C5-C6-F7 62°; O2-C3-C8-C9 -140° | 0.00
- 2: C1-O2-C3-O4 -58°; O2-C3-O4-H18 -85°; O2-C3-C5-C6 169°; C3-C5-C6-F7 -77°; O2-C3-C8-C9 -139° | 7.56
- 3: C1-O2-C3-O4 -54°; O2-C3-O4-H18 -67°; O2-C3-C5-C6 -58°; C3-C5-C6-F7 179°; O2-C3-C8-C9 -152° | 11.66
- 4: C1-O2-C3-O4 64°; O2-C3-O4-H18 61°; O2-C3-C5-C6 -174°; C3-C5-C6-F7 -177°; O2-C3-C8-C9 -143° | 13.81
- 5: C1-O2-C3-O4 -60°; O2-C3-O4-H18 -60°; O2-C3-C5-C6 54°; C3-C5-C6-F7 175°; O2-C3-C8-C9 45° | 14.32

**CSc1ccc2c(C(C)(C)C)c[nH]c2c1**

- 1: C1-S2-C3-C4 -78°; C6-C7-C8-C9 -61° | 0.00
- 2: C1-S2-C3-C4 -63°; C6-C7-C8-C9 0° | 11.90